Calculated proton affinities of CC(=O)NCc1ccc(C)cc1 (gas phase, 298.15 K, from a machine-learned potential, ±0.5 kcal/mol)

ion formed: atom | proton affinity (kcal/mol)
CC(=[OH+])NCc1ccc(C)cc1: O | 219.3